# Proton affinities of N#CCC(=O)Nc1cccc(C#N)c1 (computed, isolated molecules, 298.15 K, ±2 kJ/mol)

ion formed	atom	proton affinity (kJ/mol)
N#CCC(=O)Nc1cccc(C#[NH+])c1	N	816
N#CCC(=[OH+])Nc1cccc(C#N)c1	O	809
N#Cc1cccc(NC(=O)CC#[NH+])c1	N	769